**Enthalpies of isomers, calculated (isolated molecules, 298.15 K)**

C6H11NO2 (±0.8 kJ/mol)

isomer: ΔH relative to the lowest isomer listed (kJ/mol)
CO[C@@H]1N[C@@H]1CC(C)=O: 0.0
CO[C@@H]1N[C@H]1CC(C)=O: 4.3

C4H9BO4S (±1.9 kJ/mol)

CC(=O)OCSCB(O)O: 0.0
C/C(=C/S(C)(=O)=O)B(O)O: 92.2
COC(=O)BCS(C)(=O)=O: 408.6

C4H5BrO2S (±0.8 kJ/mol)

O=C1O[C@@H](Br)C[C@@H]1S: 0.0
O=C1O[C@@H](Br)C[C@H]1S: 6.0

C3H2ClN3O2 (±1.7 kJ/mol)

O=[N+]([O-])c1c[nH]c(Cl)n1: 0.0
O=[N+]([O-])c1nc(Cl)c[nH]1: 5.3

C6H9NO3 (±0.8 kJ/mol)

CCC(=O)/N=C\C(=O)OC: 0.0
CCC(=O)/N=C/C(=O)OC: 4.4

C9H17NO2 (±0.9 kJ/mol)

CC[C@@H]1CCC[C@@H](C(=O)OC)N1: 0.0
CC[C@@H]1CCC[C@H](C(=O)OC)N1: 0.8

C14H15F4N5S (±1.4 kJ/mol)

Fc1nc(C(F)(F)F)n(C#C/N=N/[C@@H]2CC[C@H]3CCCS[C@@H]3C2)n1: 0.0
Fc1nc(C(F)(F)F)n(C#C/N=N/[C@@H]2CC[C@@H]3CCCS[C@H]3C2)n1: 5.0
Fc1nc(C(F)(F)F)n(C#C/N=N/[C@@H]2CC[C@@H]3CCCS[C@@H]3C2)n1: 7.0

C12H21ClN2O2S (±1.2 kJ/mol)

CO[C@@H]1S[C@@H](NC(C)=O)[C@@H]2CCN[C@H](Cl)CC[C@H]21: 0.0
CO[C@@H]1S[C@@H](NC(C)=O)[C@H]2CCN[C@H](Cl)CC[C@@H]21: 1.0
CO[C@@H]1S[C@@H](NC(C)=O)[C@H]2CCN[C@H](Cl)CC[C@H]21: 16.5
CO[C@@H]1S[C@H](NC(C)=O)[C@@H]2CCN[C@@H](Cl)CC[C@@H]21: 16.6